Conformers, calculated (gas phase, atoms numbered as in the SMILES, hydrogens last, ±0.4 kJ/mol)

COC[C@@H]1CC[C@@H]2C[C@@H](Cl)[C@]2(Br)N1

conformer: shape | ΔE (kJ/mol)
1: C1-O2-C3-C4 -179°; O2-C3-C4-C5 177°; C3 on C4 equatorial; C8 on C7 axial; C9 on C11 axial; Br12 on C11 axial | 0.0
2: C1-O2-C3-C4 73°; O2-C3-C4-C5 172° | 0.7
3: C1-O2-C3-C4 179°; O2-C3-C4-C5 -65°; C3 on C4 equatorial; C8 on C7 axial; C9 on C11 axial; Br12 on C11 axial | 7.5
4: C1-O2-C3-C4 -179°; O2-C3-C4-C5 57°; C3 on C4 equatorial; C8 on C7 axial; C9 on C11 axial; Br12 on C11 axial | 9.8
5: C1-O2-C3-C4 -79°; O2-C3-C4-C5 -60°; C3 on C4 equatorial; C8 on C7 axial; C9 on C11 axial; Br12 on C11 axial | 11.5

COC[C@@H]1CC[C@H]2C[C@@H](Cl)[C@@]2(Br)N1

1: C1-O2-C3-C4 -173°; O2-C3-C4-C5 -179° | 0.0
2: C1-O2-C3-C4 -170°; O2-C3-C4-C5 -177°; C3 on C4 axial; C8 on C7 axial; C9 on C11 axial; Br12 on C11 axial | 2.6
3: C1-O2-C3-C4 -179°; O2-C3-C4-C5 -63°; C3 on C4 axial; C8 on C7 axial; C9 on C11 axial; Br12 on C11 axial | 5.1
4: C1-O2-C3-C4 -180°; O2-C3-C4-C5 -63° | 7.5